One bond to hydrogen stretched or pressed: calculated positions (Å) and forces (meV/Å, ±9); atoms in the order of the SMILES, hydrogens last

molecule                      bond    relaxed length (Å)  length (Å)  force on H, away from its neighbour (meV/Å)  energy above the relaxed shape (meV)
COc1ccc(C/C(O)=C\CC(C)=O)cc1  C7–H22  1.093               1.312       -3801                                        511

COc1ccc(C/C(O)=C\CC(C)=O)cc1

atom  x (Å)   y (Å)   z (Å)   Fx (meV/Å)  Fy (meV/Å)  Fz (meV/Å)
C1    -4.579  0.425   -2.105  -9          -21         -13
O2    -3.670  -0.561  -2.555  -16         4           -7
C3    -2.536  -0.733  -1.827  4           27          24
C4    -1.646  -1.691  -2.307  37          26          40
C5    -0.460  -1.932  -1.628  -58         -2          -61
C6    -0.133  -1.227  -0.468  138         -252        -98
C7    1.186   -1.445  0.232   1209        -2771       -825
C8    2.203   -0.412  -0.174  -41         -303        -75
O9    2.390   -0.273  -1.521  11          46          5
C10   2.953   0.322   0.654   -14         -10         42
C11   2.875   0.245   2.158   5           -6          -9
C12   1.706   1.086   2.636   -8          -14         2
C13   1.906   2.577   2.639   5           12          11
O14   0.653   0.576   2.960   16          -1          -13
C15   -1.035  -0.277  0.001   27          50          108
C16   -2.233  -0.027  -0.664  1           -8          -27
H17   -4.110  1.409   -2.078  2           15          -1
H18   -4.969  0.182   -1.116  2           -3          -1
H19   -5.392  0.430   -2.824  8           1           16
H20   -1.901  -2.237  -3.202  -7          -21         -27
H21   0.216   -2.693  -1.999  0           6           21
H22   1.656   -2.627  -0.091  -1353       3423        950
H23   1.043   -1.416  1.309   64          -171        -23
H24   1.595   -0.579  -1.970  7           -18         2
H25   3.636   1.032   0.209   -8          15          -10
H26   3.802   0.625   2.587   2           6           4
H27   2.727   -0.773  2.511   -9          -10         0
H28   2.622   2.837   3.420   1           2           0
H29   2.329   2.901   1.689   2           0           -8
H30   0.965   3.083   2.825   -7          3           1
H31   -0.806  0.270   0.908   -16         -25         -34
H32   -2.913  0.710   -0.265  8           -4          -1